Bonds broken and formed (computed, isolated molecules, 298.15 K, bond dissociation enthalpies in kJ/mol, ±2 kJ/mol)

C#Cc1nc(C(F)(F)F)c[nH]1 + O (water) → Oc1nc(C(F)(F)F)c[nH]1 + C#C (acetylene); broken C-C in C#Cc1nc(C(F)(F)F)c[nH]1 600, O-H in O (water) 496; formed C-O in Oc1nc(C(F)(F)F)c[nH]1 504, C-H in C#C (acetylene) 557; ΔH 1096 - 1061 = 35 kJ/mol

C#Cc1nc(C)c[nH]1 + O (water) → Cc1c[nH]c(O)n1 + C#C (acetylene); broken C-C in C#Cc1nc(C)c[nH]1 598, O-H in O (water) 496; formed C-O in Cc1c[nH]c(O)n1 498, C-H in C#C (acetylene) 557; ΔH 1094 - 1055 = 39 kJ/mol

C#Cc1nc(F)c[nH]1 + BrBr (bromine) → C#CBr (bromoacetylene) + Fc1c[nH]c(Br)n1; broken C-C in C#Cc1nc(F)c[nH]1 601, Br-Br in BrBr (bromine) 192; formed C-Br in C#CBr (bromoacetylene) 399, C-Br in Fc1c[nH]c(Br)n1 352; ΔH 793 - 751 = 42 kJ/mol

C#Cc1nc(N(C)C)c[nH]1 + ClCl (chlorine) → CN(C)c1c[nH]c(Cl)n1 + C#CCl (chloroacetylene); broken C-C in C#Cc1nc(N(C)C)c[nH]1 600, Cl-Cl in ClCl (chlorine) 242; formed C-Cl in CN(C)c1c[nH]c(Cl)n1 415, C-Cl in C#CCl (chloroacetylene) 459; ΔH 842 - 874 = -32 kJ/mol